**Computed reaction energies (isolated molecules, 298.15 K, ±0.02 to 0.05 eV)**

reaction: ΔH (eV), Gibbs energy of reaction (eV)
COC(=O)C(CO)c1cccc(Br)c1NCc1cccs1 + Cl = COC(=O)C(CO)c1cccc(Cl)c1NCc1cccs1 + Br: 0.006, -0.018
COC(=O)C(CO)c1cccc(Br)c1NCc1cccs1 + O[N+](=O)[O-] = COC(=O)C(CO)c1cccc(Br)c1NCc1sccc1[N+](=O)[O-] + O: -1.396, -1.329
COC(=O)C(CO)c1cccc(Br)c1NCc1cccs1 + O[N+](=O)[O-] = COC(=O)C(CO)c1cccc(Br)c1NCc1ccc([N+](=O)[O-])s1 + O: -1.186, -1.125
COC(=O)C(CO)c1cccc(Br)c1NCc1cccs1 + ClCl = COC(=O)C(CO)c1c(Cl)ccc(Br)c1NCc1cccs1 + Cl: -1.250, -1.254
Nc1ccc(CCO[N+](=O)[O-])cc1 + O[N+](=O)[O-] = Nc1ccc(CCO[N+](=O)[O-])cc1[N+](=O)[O-] + O: -1.387, -1.303
Nc1ccc(CCO[N+](=O)[O-])cc1 + O[N+](=O)[O-] = Nc1ccc(CCO[N+](=O)[O-])c([N+](=O)[O-])c1 + O: -1.264, -1.172
Nc1ccc(CCO[N+](=O)[O-])cc1 + ClCl = Nc1ccc(C(Cl)CO[N+](=O)[O-])cc1 + Cl: -1.232, -1.194
Nc1ccc(CCO[N+](=O)[O-])cc1 + ClCl = Nc1ccc(CCO[N+](=O)[O-])cc1Cl + Cl: -1.318, -1.282
CC(C)CCc1cccc(C#N)c1 + ClCl = CC(C)CCc1ccc(Cl)c(C#N)c1 + Cl: -1.184, -1.155
CC(C)CCc1cccc(C#N)c1 + ClCl = CC(C)C(Cl)Cc1cccc(C#N)c1 + Cl: -1.348, -1.313
CC(C)CCc1cccc(C#N)c1 + C = CC + CCCCc1cccc(C#N)c1: 0.180, 0.107
CC(C)CCc1cccc(C#N)c1 + C = CCC + CCCc1cccc(C#N)c1: 0.183, 0.075
CC(=O)NC(=O)CCC(N)=O + O = CC(=O)NC(=O)CCC(=O)O + N: 0.063, 0.072
CC(=O)NC(=O)CCC(N)=O + O = CC(N)=O + NC(=O)CCC(=O)O: -0.061, -0.175
CC(=O)NC(=O)CCC(N)=O + ClCl = CC(=O)NC(=O)CC(Cl)C(N)=O + Cl: -1.158, -1.109
CC(=O)NC(=O)CCC(N)=O + C = CC(N)=O + CCC(=O)NC(C)=O: 0.196, 0.021
CC(CCN(C)C)C(N)=O + O = CC(CCN(C)C)C(=O)O + N: 0.071, 0.095
CC(CCN(C)C)C(N)=O + ClCl = CC(C(N)=O)C(Cl)CN(C)C + Cl: -1.228, -1.195
CC(CCN(C)C)C(N)=O + C = CCC(N)=O + CCCN(C)C: 0.317, 0.129
CC(CCN(C)C)C(N)=O + ClCl = CC(CC(Cl)N(C)C)C(N)=O + Cl: -1.518, -1.506
OB(O)C=CC(F)(F)F + C = C=CB(O)O + CC(F)(F)F: 0.020, -0.036
OB(O)C=CC(F)(F)F + C = CC=CB(O)O + FC(F)F: 0.220, 0.143
OB(O)C=CC(F)(F)F + Br = OB(O)CC(Br)C(F)(F)F: -0.664, -0.184
OB(O)C=CC(F)(F)F + C=CC=C = OB(O)C1CC=CCC1C(F)(F)F: -1.701, -1.019
C#CCC1C=COC=C1 + O = C#CCC1C=COC(O)C1: -0.612, -0.102
C#CCC1C=COC=C1 + Cl = C#CCC1C=COCC1Cl: -0.518, -0.034
C#CCC1C=COC=C1 + ClCl = C#CC(Cl)C1C=COC=C1 + Cl: -1.170, -1.142
C#CCC1C=COC=C1 + C = C#CC + CC1C=COC=C1: 0.107, 0.055
N#CCC(=O)C=CCCO + CO = COC(O)(C=CCCO)CC#N: -0.369, 0.182
N#CCC(=O)C=CCCO + C=CC=C = N#CCC(=O)C1CC=CCC1CCO: -1.662, -0.981
N#CCC(=O)C=CCCO + NO = N#CCC(C=CCCO)=NO + O: -0.524, -0.441
N#CCC(=O)C=CCCO + O = NC(=O)CC(=O)C=CCCO: -0.952, -0.409
c1nc(OC2OCC3CCCNC3S2)n[nH]1 + ClCl = ClC1OC(Oc2nc[nH]n2)SC2NCCCC12 + Cl: -1.289, -1.263
c1nc(OC2OCC3CCCNC3S2)n[nH]1 + ClCl = Clc1nc(OC2OCC3CCCNC3S2)n[nH]1 + Cl: -1.117, -1.073
c1nc(OC2OCC3CCCNC3S2)n[nH]1 + ClCl = ClC1CCC2COC(Oc3nc[nH]n3)SC2N1 + Cl: -1.406, -1.387
c1nc(OC2OCC3CCCNC3S2)n[nH]1 + O[N+](=O)[O-] = O=[N+]([O-])c1nc(OC2OCC3CCCNC3S2)n[nH]1 + O: -0.865, -0.788
CSc1nc(CN)cs1 + ClCl = NCc1csc(SCCl)n1 + Cl: -1.110, -1.067
CSc1nc(CN)cs1 + OO = CS(=O)c1nc(CN)cs1 + O: -2.064, -1.997
CSc1nc(CN)cs1 + C = CN + CSc1nc(C)cs1: 0.188, 0.102
CSc1nc(CN)cs1 + ClCl = CSc1nc(CN)c(Cl)s1 + Cl: -1.031, -1.015
O=CC=CC1CC1F + C = C=O + CC=CC1CC1F: 0.582, 0.519
O=CC=CC1CC1F + C = C=CC1CC1F + CC=O: 0.328, 0.231
O=CC=CC1CC1F + Br = O=CCC(Br)C1CC1F: -0.542, -0.086
O=CC=CC1CC1F + C=CC=C = O=CC1CC=CCC1C1CC1F: -1.528, -0.874
C#Cc1cccc(S(=O)(=O)NCC)c1 + ClCl = C#Cc1cc(Cl)cc(S(=O)(=O)NCC)c1 + Cl: -1.218, -1.192
C#Cc1cccc(S(=O)(=O)NCC)c1 + ClCl = C#Cc1cccc(S(=O)(=O)NC(C)Cl)c1 + Cl: -1.396, -1.342
C#Cc1cccc(S(=O)(=O)NCC)c1 + C = C#Cc1cccc(S(=O)(=O)NC)c1 + CC: 0.200, 0.158
C#Cc1cccc(S(=O)(=O)NCC)c1 + O[N+](=O)[O-] = C#Cc1cc(S(=O)(=O)NCC)ccc1[N+](=O)[O-] + O: -1.028, -0.964